Conformers, calculated (isolated molecules, atoms numbered as in the SMILES, hydrogens last, ±0.1 kcal/mol)

CC(C)[C@H]1CCC[C@@H](N)N1:

conformer,shape,energy above the lowest (kcal/mol)
1,C1-C2-C4-C5 67°; C7-C8-N9-H26 -63°; C2 on C4 equatorial; N9 on C8 equatorial,0.00
2,C1-C2-C4-C5 179°; C7-C8-N9-H26 69°; C2 on C4 equatorial; N9 on C8 equatorial,0.02
3,C1-C2-C4-C5 172°; C7-C8-N9-H26 -63°; C2 on C4 equatorial; N9 on C8 equatorial,0.10
4,C1-C2-C4-C5 170°; C7-C8-N9-H26 69°; C2 on C4 equatorial; N9 on C8 equatorial,0.17
5,C1-C2-C4-C5 166°; C7-C8-N9-H26 172°; C2 on C4 equatorial; N9 on C8 equatorial,0.82

COC/C=C(/C)c1ccc(N)cc1:

conformer,shape,energy above the lowest (kcal/mol)
1,C1-O2-C3-C4 -179°; O2-C3-C4-C5 -100°; C4-C5-C7-C8 -135°; C9-C10-N11-H25 -27°,0.00
2,C1-O2-C3-C4 179°; O2-C3-C4-C5 101°; C4-C5-C7-C8 -46°; C9-C10-N11-H25 27°,0.07
3,C1-O2-C3-C4 72°; O2-C3-C4-C5 -126°; C4-C5-C7-C8 127°; C9-C10-N11-H25 157°,0.51
4,C1-O2-C3-C4 71°; O2-C3-C4-C5 -122°; C4-C5-C7-C8 124°; C9-C10-N11-H25 156°,0.54
5,C1-O2-C3-C4 65°; O2-C3-C4-C5 94°; C4-C5-C7-C8 138°; C9-C10-N11-H25 -27°,0.75

FC(F)(F)Oc1ccnc(Br)n1:

conformer,shape,energy above the lowest (kcal/mol)
1,F1-C2-O5-C6 -62°; C2-O5-C6-C7 -180°,0.00
2,F1-C2-O5-C6 -61°; C2-O5-C6-C7 -1°,1.53

14
FC(F)(F)Oc1ccnc(Br)n1 conformer 1, 0.00 kcal/mol
F -1.1946 2.3531 0.9936
C -0.7285 2.3288 -0.2418
F -1.4524 3.1481 -0.9823
F 0.5219 2.7544 -0.2407
O -0.8548 1.0920 -0.8197
C -0.2108 0.0180 -0.2823
C -0.3915 -1.1958 -0.9376
C 0.2714 -2.2672 -0.3779
N 1.0372 -2.1608 0.7202
C 1.1114 -0.9496 1.2310
Br 2.1703 -0.7539 2.7724
N 0.5285 0.1651 0.7942
H -1.0068 -1.2771 -1.8183
H 0.1988 -3.2551 -0.8108

14
FC(F)(F)Oc1ccnc(Br)n1 conformer 2, 1.53 kcal/mol
F 0.8017 2.6044 -0.2770
C -0.5045 2.3504 -0.2610
F -0.8827 2.1077 -1.5138
F -1.1378 3.4161 0.1727
O -0.8181 1.3306 0.5768
C -0.2955 0.0817 0.3709
C 0.5564 -0.2674 -0.6704
C 0.9567 -1.5928 -0.6802
N 0.5681 -2.4881 0.2327
C -0.2401 -2.0087 1.1625
Br -0.8139 -3.2273 2.4748
N -0.7001 -0.7725 1.2899
H 0.8913 0.4232 -1.4243
H 1.6186 -1.9572 -1.4536

C=C[C@H](OC(C)=N)c1ccccc1:

conformer,shape,energy above the lowest (kcal/mol)
1,C1-C2-C3-O4 -1°; C2-C3-O4-C5 157°; C3-O4-C5-C6 176°; C2-C3-C8-C9 -123°,0.00
2,C1-C2-C3-O4 124°; C2-C3-O4-C5 82°; C3-O4-C5-C6 179°; C2-C3-C8-C9 -96°,0.44
3,C1-C2-C3-O4 -124°; C2-C3-O4-C5 161°; C3-O4-C5-C6 176°; C2-C3-C8-C9 -105°,0.46
4,C1-C2-C3-O4 -122°; C2-C3-O4-C5 166°; C3-O4-C5-C6 -177°; C2-C3-C8-C9 -91°,2.39

C/C=C/C=C\[S@](C)=O:

conformer,shape,energy above the lowest (kcal/mol)
1,C2-C3-C4-C5 178°; C4-C5-S6-C7 -116°,0.00
2,C2-C3-C4-C5 -179°; C4-C5-S6-C7 123°,0.15
3,C2-C3-C4-C5 36°; C4-C5-S6-C7 -114°,3.11

18
C/C=C/C=C\[S@](C)=O conformer 1, 0.00 kcal/mol
C 1.1534 -2.6589 -1.8458
C 0.1348 -2.1394 -0.8879
C -0.0269 -0.8451 -0.5812
C -1.0452 -0.3910 0.3478
C -1.2534 0.8734 0.7445
S -0.3293 2.2600 0.1421
C 0.4146 2.6734 1.7261
O -1.3117 3.3309 -0.1475
H 0.6761 -3.2135 -2.6543
H 1.7336 -1.8475 -2.2802
H 1.8387 -3.3471 -1.3495
H -0.5154 -2.8683 -0.4138
H 0.6126 -0.1010 -1.0415
H -1.6957 -1.1584 0.7548
H -2.0566 1.1457 1.4197
H -0.3820 2.8484 2.4466
H 1.0597 1.8562 2.0430
H 0.9927 3.5822 1.5769

18
C/C=C/C=C\[S@](C)=O conformer 2, 0.15 kcal/mol
C 2.5322 2.2941 -0.2440
C 2.0260 1.0236 0.3523
C 0.7524 0.6105 0.2800
C 0.3394 -0.6412 0.8889
C -0.8791 -1.2055 0.8990
S -2.3850 -0.5324 0.2576
C -2.7245 -1.8975 -0.8666
O -2.1114 0.6495 -0.5911
H 1.7295 2.8429 -0.7317
H 2.9745 2.9342 0.5205
H 3.3119 2.0949 -0.9805
H 2.7473 0.4001 0.8732
H 0.0068 1.1984 -0.2358
H 1.1226 -1.1902 1.4036
H -1.0465 -2.1397 1.4231
H -3.6659 -1.6648 -1.3579
H -2.8156 -2.8224 -0.3005
H -1.9146 -1.9545 -1.5902

18
C/C=C/C=C\[S@](C)=O conformer 3, 3.11 kcal/mol
C -1.9284 0.1853 -2.1938
C -1.1675 -0.0617 -0.9337
C -1.5860 0.3078 0.2829
C -0.8457 0.1203 1.5267
C 0.4802 0.2113 1.7017
S 1.6474 0.7792 0.4935
C 2.4835 -0.8043 0.2880
O 2.5963 1.6407 1.2369
H -1.3452 0.8056 -2.8753
H -2.1402 -0.7493 -2.7138
H -2.8697 0.6919 -1.9910
H -0.2250 -0.5887 -1.0293
H -2.5629 0.7701 0.3764
H -1.4397 -0.0912 2.4094
H 0.9388 0.0775 2.6755
H 3.3179 -0.6338 -0.3880
H 2.8497 -1.1224 1.2622
H 1.7963 -1.5383 -0.1283